**Computed bond dissociation enthalpies (gas phase, 298.15 K, from a machine-learned potential, ±0.5 kcal/mol)**

O=C1CC(c2ccccc2)CN1Cl:

| bond | radicals formed | bond dissociation enthalpy (kcal/mol) |
| --- | --- | --- |
| C-H | O=C1CC(c2cc[c]cc2)CN1Cl + [H] (hydrogen atom) | 113.2 |
| C-H | O=C1CC(c2[c]cccc2)CN1Cl + [H] (hydrogen atom) | 112.8 |
| C-H | O=C1CC(c2c[c]ccc2)CN1Cl + [H] (hydrogen atom) | 112.8 |
| C-C | O=C1C[CH]CN1Cl + [c]1ccccc1 (phenyl radical) | 101.4 |
| C-H | O=C1[CH]C(c2ccccc2)CN1Cl + [H] (hydrogen atom) | 95.1 |
| C-H | O=C1CC(c2ccccc2)[CH]N1Cl + [H] (hydrogen atom) | 94.6 |
| C-H | O=C1C[C](c2ccccc2)CN1Cl + [H] (hydrogen atom) | 85.6 |
| Cl-N | O=C1CC(c2ccccc2)C[N]1 + [Cl] (chlorine atom) | 63.8 |

CSc1cc(C(F)(F)F)n[nH]1:

| bond | radicals formed | bond dissociation enthalpy (kcal/mol) |
| --- | --- | --- |
| C-H | CSc1[c]c(C(F)(F)F)n[nH]1 + [H] (hydrogen atom) | 121.8 |
| C-F | CSc1cc([C](F)F)n[nH]1 + [F] (fluorine atom) | 121.1 |
| C-C | CSc1c[c]n[nH]1 + F[C](F)F | 112.4 |
| N-H | CSC1=CC(C(F)(F)F)=N[N]1 + [H] (hydrogen atom) | 98.1 |
| C-H | [CH2]Sc1cc(C(F)(F)F)n[nH]1 + [H] (hydrogen atom) | 95.2 |
| C-S | C[S] + FC(F)(F)c1c[c][nH]n1 | 92.8 |
| C-S | [CH3] (methyl radical) + FC(F)(F)c1cc([S])[nH]n1 | 63.7 |

CC(=O)NCSCC=O:

| bond | radicals formed | bond dissociation enthalpy (kcal/mol) |
| --- | --- | --- |
| N-H | CC(=O)[N]CSCC=O + [H] (hydrogen atom) | 108.4 |
| C-H | [CH2]C(=O)NCSCC=O + [H] (hydrogen atom) | 98.3 |
| C-N | C[C]=O (acetyl radical) + [NH]CSCC=O | 97.5 |
| C-H | CC(=O)N[CH]SCC=O + [H] (hydrogen atom) | 90.2 |
| C-N | CC([NH])=O + [CH2]SCC=O | 90.0 |
| C-H | CC(=O)NCSC[C]=O + [H] (hydrogen atom) | 90.0 |
| C-C | [CH3] (methyl radical) + O=[C]NCSCC=O | 89.1 |
| C-H | CC(=O)NCS[CH]C=O + [H] (hydrogen atom) | 80.5 |
| C-C | [CH2]SCNC(C)=O + [CH]=O (formyl radical) | 76.9 |
| C-S | [CH2]NC(C)=O + O=CC[S] | 69.7 |
| C-S | CC(=O)NC[S] + [CH2]C=O | 68.6 |

C=Cc1cccc(S(=O)(=O)NCN)c1:

| bond | radicals formed | bond dissociation enthalpy (kcal/mol) |
| --- | --- | --- |
| C-C | [CH]=C (vinyl radical) + NCNS(=O)(=O)c1c[c]ccc1 | 116.5 |
| C-H | C=Cc1cc[c]c(S(=O)(=O)NCN)c1 + [H] (hydrogen atom) | 114.6 |
| C-H | C=Cc1[c]c(S(=O)(=O)NCN)ccc1 + [H] (hydrogen atom) | 113.6 |
| C-H | C=Cc1[c]ccc(S(=O)(=O)NCN)c1 + [H] (hydrogen atom) | 113.3 |
| C-H | C=Cc1c[c]cc(S(=O)(=O)NCN)c1 + [H] (hydrogen atom) | 113.1 |
| C-H | [CH]=Cc1cccc(S(=O)(=O)NCN)c1 + [H] (hydrogen atom) | 111.3 |
| C-H | C=[C]c1cccc(S(=O)(=O)NCN)c1 + [H] (hydrogen atom) | 103.6 |
| N-H | C=Cc1cccc(S(=O)(=O)[N]CN)c1 + [H] (hydrogen atom) | 102.4 |
| N-H | C=Cc1cccc(S(=O)(=O)NC[NH])c1 + [H] (hydrogen atom) | 101.6 |
| C-H | C=Cc1cccc(S(=O)(=O)N[CH]N)c1 + [H] (hydrogen atom) | 92.7 |
| C-N | C=Cc1cccc(S([NH])(=O)=O)c1 + [CH2]N | 87.1 |
| C-N | [CH2]NS(=O)(=O)c1cccc(C=C)c1 + [NH2] (amino radical) | 83.5 |
| C-S | C=Cc1c[c]ccc1 + NCN[S](=O)=O | 83.5 |
| N-S | C=Cc1cccc([S](=O)=O)c1 + [NH]CN | 73.2 |

CC(=O)ON1CCC(C)CC1=O:

| bond | radicals formed | bond dissociation enthalpy (kcal/mol) |
| --- | --- | --- |
| C-H | [CH2]C1CCN(OC(C)=O)C(=O)C1 + [H] (hydrogen atom) | 102.4 |
| C-H | CC(=O)ON1C[CH]C(C)CC1=O + [H] (hydrogen atom) | 100.8 |
| C-H | [CH2]C(=O)ON1CCC(C)CC1=O + [H] (hydrogen atom) | 99.1 |
| C-H | C[C]1CCN(OC(C)=O)C(=O)C1 + [H] (hydrogen atom) | 97.8 |
| C-C | [CH3] (methyl radical) + CC1CCN(O[C]=O)C(=O)C1 | 95.6 |
| C-H | CC(=O)ON1CCC(C)[CH]C1=O + [H] (hydrogen atom) | 94.8 |
| C-H | CC(=O)ON1[CH]CC(C)CC1=O + [H] (hydrogen atom) | 93.6 |
| C-C | CC(=O)ON1CC[CH]CC1=O + [CH3] (methyl radical) | 89.9 |
| C-O | C[C]=O (acetyl radical) + CC1CCN([O])C(=O)C1 | 72.5 |
| N-O | CC([O])=O + CC1CC[N]C(=O)C1 | 60.6 |

C1CC2OCOCC2N1:

| bond | radicals formed | bond dissociation enthalpy (kcal/mol) |
| --- | --- | --- |
| C-H | [CH]1CNC2COCOC12 + [H] (hydrogen atom) | 99.3 |
| C-H | C1C[C]2OCOCC2N1 + [H] (hydrogen atom) | 98.7 |
| C-H | [CH]1OCOC2CCNC12 + [H] (hydrogen atom) | 96.7 |
| C-H | [CH]1OCC2NCCC2O1 + [H] (hydrogen atom) | 96.4 |
| N-H | C1CC2OCOCC2[N]1 + [H] (hydrogen atom) | 93.7 |
| C-H | [CH]1CC2OCOCC2N1 + [H] (hydrogen atom) | 93.1 |
| C-H | C1CC2OCOC[C]2N1 + [H] (hydrogen atom) | 91.6 |